**Enthalpies of isomers of C6H8F2O3S, calculated (gas phase, 298.15 K, ±0.5 kcal/mol)**

isomer: enthalpy above the lowest of these (kcal/mol)
CC(=O)OCSC(=O)CC(F)F: 0.0
CSCC(=O)OC(=O)CC(F)F: 1.6
COC(=O)CSC(=O)CC(F)F: 2.5
O=C(O)CCC(=S)OCC(F)F: 3.6
CC(=O)OCOC(=S)CC(F)F: 10.7
C[S@@](=O)[C@H]1COC(=O)[C@@H]1C(F)F: 20.4
CS(=O)(=O)/C=C/C(=O)CC(F)F: 33.5
C[S@@](=O)/C=C/C(=O)OCC(F)F: 36.5
C[S@@](=O)COC(=O)/C=C/C(F)F: 39.8